Calculated bond lengths and angles (isolated molecules, atoms numbered as in the SMILES, hydrogens last):

COc1ccc2ccc(CN)nc2c1

{"bond": "C1-O2", "length_angstrom": 1.416}
{"bond": "O2-C3", "length_angstrom": 1.355}
{"bond": "C3:C4", "length_angstrom": 1.418}
{"bond": "C4:C5", "length_angstrom": 1.365}
{"bond": "C5:C6", "length_angstrom": 1.418}
{"bond": "C6:C7", "length_angstrom": 1.411}
{"bond": "C7:C8", "length_angstrom": 1.368}
{"bond": "C8:C9", "length_angstrom": 1.417}
{"bond": "C9-C10", "length_angstrom": 1.516}
{"bond": "C10-N11", "length_angstrom": 1.451}
{"bond": "C9:N12", "length_angstrom": 1.314}
{"bond": "N12:C13", "length_angstrom": 1.364}
{"bond": "C13:C14", "length_angstrom": 1.417}
{"bond": "C14:C3", "length_angstrom": 1.374}
{"bond": "C13:C6", "length_angstrom": 1.414}

{"angle": "C1-O2-C3", "value_degrees": 116.7}
{"angle": "O2-C3-C4", "value_degrees": 114.4}
{"angle": "O2-C3-C14", "value_degrees": 124.9}
{"angle": "C4-C3-C14", "value_degrees": 120.7}
{"angle": "C3-C4-C5", "value_degrees": 120.1}
{"angle": "C4-C5-C6", "value_degrees": 120.7}
{"angle": "C5-C6-C7", "value_degrees": 123.3}
{"angle": "C5-C6-C13", "value_degrees": 118.9}
{"angle": "C7-C6-C13", "value_degrees": 117.7}
{"angle": "C6-C7-C8", "value_degrees": 119.2}
{"angle": "C7-C8-C9", "value_degrees": 119.1}
{"angle": "C8-C9-C10", "value_degrees": 119.5}
{"angle": "C8-C9-N12", "value_degrees": 123.1}
{"angle": "C10-C9-N12", "value_degrees": 117.4}

COc1ccc2ccc(N)cc2n1

{"bond": "C1-O2", "length_angstrom": 1.425}
{"bond": "O2-C3", "length_angstrom": 1.345}
{"bond": "C3:C4", "length_angstrom": 1.423}
{"bond": "C4:C5", "length_angstrom": 1.361}
{"bond": "C5:C6", "length_angstrom": 1.418}
{"bond": "C6:C7", "length_angstrom": 1.411}
{"bond": "C7:C8", "length_angstrom": 1.370}
{"bond": "C8:C9", "length_angstrom": 1.415}
{"bond": "C9-N10", "length_angstrom": 1.394}
{"bond": "C9:C11", "length_angstrom": 1.380}
{"bond": "C11:C12", "length_angstrom": 1.407}
{"bond": "C12:N13", "length_angstrom": 1.371}
{"bond": "N13:C3", "length_angstrom": 1.301}
{"bond": "C12:C6", "length_angstrom": 1.414}

{"angle": "C1-O2-C3", "value_degrees": 115.9}
{"angle": "O2-C3-C4", "value_degrees": 114.9}
{"angle": "O2-C3-N13", "value_degrees": 120.0}
{"angle": "C4-C3-N13", "value_degrees": 125.1}
{"angle": "C3-C4-C5", "value_degrees": 117.7}
{"angle": "C4-C5-C6", "value_degrees": 119.7}
{"angle": "C5-C6-C7", "value_degrees": 123.3}
{"angle": "C5-C6-C12", "value_degrees": 117.8}
{"angle": "C7-C6-C12", "value_degrees": 118.8}
{"angle": "C6-C7-C8", "value_degrees": 120.9}
{"angle": "C7-C8-C9", "value_degrees": 120.4}
{"angle": "C8-C9-N10", "value_degrees": 119.0}
{"angle": "C8-C9-C11", "value_degrees": 119.6}
{"angle": "N10-C9-C11", "value_degrees": 121.3}